## Conformers, computed (isolated molecules, atoms numbered as in the SMILES, hydrogens last, ±0.004 eV)

### COC(=O)COC(=O)[C@@H](N)NC(C)=O

| conformer | shape | ΔE (eV) |
| --- | --- | --- |
| 1 | C1-O2-C3-O4 -3°; O2-C3-C5-O6 -14°; C3-C5-O6-C7 -70°; C5-O6-C7-O8 1°; O6-C7-C9-N10 78° | 0.000 |
| 2 | C1-O2-C3-O4 0°; O2-C3-C5-O6 -177°; C3-C5-O6-C7 72°; C5-O6-C7-O8 12°; O6-C7-C9-N10 85° | 0.015 |
| 3 | C1-O2-C3-O4 0°; O2-C3-C5-O6 -177°; C3-C5-O6-C7 73°; C5-O6-C7-O8 12°; O6-C7-C9-N10 84° | 0.023 |
| 4 | C1-O2-C3-O4 -1°; O2-C3-C5-O6 -178°; C3-C5-O6-C7 72°; C5-O6-C7-O8 6°; O6-C7-C9-N10 -167° | 0.064 |
| 5 | C1-O2-C3-O4 4°; O2-C3-C5-O6 11°; C3-C5-O6-C7 71°; C5-O6-C7-O8 5°; O6-C7-C9-N10 74° | 0.077 |

### NCc1ncnc(B(O)OCCCc2coc(Br)c2)n1

| conformer | shape | ΔE (eV) |
| --- | --- | --- |
| 1 | H21-N1-C2-C3 51°; N1-C2-C3-N4 165°; N6-C7-B8-O9 0°; C7-B8-O9-H26 0°; C7-B8-O10-C11 177°; hydrogen bond O9-H···N6 2.23 Å | 0.000 |
| 2 | H21-N1-C2-C3 170°; N1-C2-C3-N4 161°; N6-C7-B8-O9 10°; C7-B8-O9-H26 -2°; C7-B8-O10-C11 12°; hydrogen bond O9-H···N6 2.17 Å | 0.055 |
| 3 | H21-N1-C2-C3 -45°; N1-C2-C3-N4 21°; N6-C7-B8-O9 -11°; C7-B8-O9-H26 1°; C7-B8-O10-C11 -12°; hydrogen bond O9-H···N6 2.17 Å | 0.056 |
| 4 | H21-N1-C2-C3 -37°; N1-C2-C3-N4 15°; N6-C7-B8-O9 7°; C7-B8-O9-H26 -1°; C7-B8-O10-C11 13°; hydrogen bond O9-H···N6 2.14 Å | 0.071 |
| 5 | H21-N1-C2-C3 168°; N1-C2-C3-N4 -29°; N6-C7-B8-O9 3°; C7-B8-O9-H26 -1°; C7-B8-O10-C11 -1°; hydrogen bond O9-H···N6 2.16 Å | 0.205 |

### CC(C)(C)CO/C=C/CO

| conformer | shape | ΔE (eV) |
| --- | --- | --- |
| 1 | C1-C2-C5-O6 -60°; C2-C5-O6-C7 -180°; C5-O6-C7-C8 1°; C7-C8-C9-O10 117°; C8-C9-O10-H26 -50° | 0.000 |
| 2 | C1-C2-C5-O6 -60°; C2-C5-O6-C7 180°; C5-O6-C7-C8 1°; C7-C8-C9-O10 116°; C8-C9-O10-H26 169° | 0.059 |
| 3 | C1-C2-C5-O6 -180°; C2-C5-O6-C7 -180°; C5-O6-C7-C8 1°; C7-C8-C9-O10 107°; C8-C9-O10-H26 55° | 0.066 |
| 4 | C1-C2-C5-O6 61°; C2-C5-O6-C7 -178°; C5-O6-C7-C8 172°; C7-C8-C9-O10 115°; C8-C9-O10-H26 -49° | 0.093 |

### CC(C)(C)CO/C=C\CO

| conformer | shape | ΔE (eV) |
| --- | --- | --- |
| 1 | C1-C2-C5-O6 60°; C2-C5-O6-C7 177°; C5-O6-C7-C8 167°; C7-C8-C9-O10 -120°; C8-C9-O10-H26 55° | 0.000 |
| 2 | C1-C2-C5-O6 180°; C2-C5-O6-C7 177°; C5-O6-C7-C8 -173°; C7-C8-C9-O10 120°; C8-C9-O10-H26 -55° | 0.000 |
| 3 | C1-C2-C5-O6 59°; C2-C5-O6-C7 173°; C5-O6-C7-C8 165°; C7-C8-C9-O10 -47°; C8-C9-O10-H26 50° | 0.001 |
| 4 | C1-C2-C5-O6 60°; C2-C5-O6-C7 -176°; C5-O6-C7-C8 -164°; C7-C8-C9-O10 137°; C8-C9-O10-H26 175° | 0.050 |
| 5 | C1-C2-C5-O6 -61°; C2-C5-O6-C7 -180°; C5-O6-C7-C8 159°; C7-C8-C9-O10 -129°; C8-C9-O10-H26 -174° | 0.051 |

### CC#CCCCC(F)(F)F

| conformer | shape | ΔE (eV) |
| --- | --- | --- |
| 1 | C3-C4-C5-C6 -61°; C4-C5-C6-C7 179°; C5-C6-C7-F8 -61° | 0.000 |
| 2 | C3-C4-C5-C6 -180°; C4-C5-C6-C7 -180°; C5-C6-C7-F8 -60° | 0.030 |
| 3 | C3-C4-C5-C6 -56°; C4-C5-C6-C7 -71°; C5-C6-C7-F8 -54° | 0.033 |
| 4 | C3-C4-C5-C6 -173°; C4-C5-C6-C7 -67°; C5-C6-C7-F8 69° | 0.066 |
| 5 | C3-C4-C5-C6 -88°; C4-C5-C6-C7 63°; C5-C6-C7-F8 -71° | 0.163 |

### CC(=O)O[P@@H]CS(C)(=O)=O

| conformer | shape | ΔE (eV) |
| --- | --- | --- |
| 1 | C1-C2-O4-P5 -178°; C2-O4-P5-C6 68°; O4-P5-C6-S7 43°; P5-C6-S7-C8 173° | 0.000 |
| 2 | C1-C2-O4-P5 169°; C2-O4-P5-C6 -87°; O4-P5-C6-S7 50°; P5-C6-S7-C8 60° | 0.021 |
| 3 | C1-C2-O4-P5 168°; C2-O4-P5-C6 -52°; O4-P5-C6-S7 -58°; P5-C6-S7-C8 -51° | 0.054 |
| 4 | C1-C2-O4-P5 170°; C2-O4-P5-C6 79°; O4-P5-C6-S7 178°; P5-C6-S7-C8 75° | 0.060 |
| 5 | C1-C2-O4-P5 -173°; C2-O4-P5-C6 -171°; O4-P5-C6-S7 70°; P5-C6-S7-C8 -68° | 0.107 |